**Computed electron affinities of radicals (gas phase, 298.15 K, ±0.03 eV)**

{"radical": "CC(C)(C)c1cccc(C(=O)O[CH]C(N)=O)c1", "anion": "CC(C)(C)c1cccc(C(=O)O[CH-]C(N)=O)c1", "electron_affinity_ev": 1.749}
{"radical": "CC(C)(C)c1cccc(C(=O)OCC([NH])=O)c1", "anion": "CC(C)(C)c1cccc(C(=O)OCC([NH-])=O)c1", "electron_affinity_ev": 3.216}